Bonds broken and formed (computed, isolated molecules, 298.15 K, bond dissociation enthalpies in kcal/mol, from a machine-learned potential, ±0.5 kcal/mol)

C#Cc1ccccc1S + ammonia (N) -> C#Cc1ccccc1N + hydrogen sulfide (S)
Broken: C-S in C#Cc1ccccc1S 90.1, N-H in ammonia (N) 107.2
Formed: C-N in C#Cc1ccccc1N 107.5, S-H in hydrogen sulfide (S) 90.9
ΔH = 197.3 - 198.4 = -1.1 kcal/mol

O=CCOC(=O)CBr + ammonia (N) -> NC(Br)C(=O)OCC=O + hydrogen ([H][H])
Broken: C-H in O=CCOC(=O)CBr 93.5, N-H in ammonia (N) 107.2
Formed: C-N in NC(Br)C(=O)OCC=O 85.5, H-H in hydrogen ([H][H]) 104.1
ΔH = 200.7 - 189.6 = 11.1 kcal/mol